## Tautomeric equilibria (computed, gas phase, 298.15 K, ±0.5 kcal/mol)

{"tautomer_a": "COc1ccncc1NC(C)=O", "tautomer_b": "COc1ccncc1N=C(C)O", "delta_h_a_to_b_kcal_per_mol": 10.7, "delta_g_a_to_b_kcal_per_mol": 11.3}
{"tautomer_a": "COc1ccncc1NC(C)=O", "tautomer_b": "C=C(O)Nc1cnccc1OC", "delta_h_a_to_b_kcal_per_mol": 24.5, "delta_g_a_to_b_kcal_per_mol": 25.0}
{"tautomer_a": "CC(=O)Oc1cccc2ccc(Br)cc12", "tautomer_b": "C=C(O)Oc1cccc2ccc(Br)cc12", "delta_h_a_to_b_kcal_per_mol": 24.1, "delta_g_a_to_b_kcal_per_mol": 24.6}